Weakest bonds of unstable molecules, computed (gas phase, 298.15 K, from a machine-learned potential, ±0.02 eV):

| molecule | weakest bond | bond dissociation enthalpy (eV) |
| --- | --- | --- |
| CC(=O)OCC=CN[N+](=O)[O-] | N-N | 1.664 |
| N#Cc1ccc(C=CCOO)cc1 | O-O | 1.917 |